# Calculated geometry and vibrations (isolated molecules, Å, at the energy minimum)

## NC(=O)NC(=S)NCF, C3H6FN3OS

15
NC(=O)NC(=S)NCF
N -0.217 1.148 -0.336
H -1.102 0.694 -0.133
O -1.630 -0.947 0.504
C 0.882 0.384 -0.213
S 2.435 0.834 -0.554
F -0.359 2.423 -2.252
H 0.776 2.913 -0.676
C -0.187 2.457 -0.880
H -1.250 -3.188 1.415
N -0.417 -2.786 1.028
H -1.010 3.032 -0.466
C -0.547 -1.496 0.605
N 0.658 -0.900 0.271
H 0.461 -3.129 1.369
H 1.506 -1.439 0.319

Vibrational wavenumbers, cm⁻¹: 58, 73, 90, 138, 204, 276, 299, 358, 379, 467, 526, 589, 604, 649, 668, 729, 781, 847, 984, 1037, 1073, 1114, 1197, 1233, 1317, 1323, 1402, 1454, 1507, 1570, 1598, 1640, 1774, 3099, 3171, 3463, 3608, 3620, 3736
Zero-point energy: 291.0 kJ/mol
Entropy at 298.15 K (vibrations below 60 cm^-1 counted as 60): 407.6 J/(mol K)
Rotational constants (GHz): 2.046, 0.879, 0.644

## NC(=O)NC(=S)NF, C2H4FN3OS

12
NC(=O)NC(=S)NF
N 0.227 2.257 0.074
N 0.435 -2.026 -0.160
F -1.149 2.546 0.227
H 1.309 -1.595 0.098
S 2.055 0.498 0.544
H -1.422 0.579 -0.353
H 0.336 -3.020 -0.248
O -1.771 -1.721 -0.619
C -0.674 -1.296 -0.337
N -0.541 0.113 -0.187
C 0.500 0.890 0.154
H 0.695 2.774 0.809

Vibrational wavenumbers, cm⁻¹: 60, 118, 160, 203, 284, 323, 339, 458, 507, 578, 615, 640, 683, 729, 776, 812, 965, 1046, 1124, 1220, 1355, 1388, 1469, 1543, 1616, 1817, 3504, 3549, 3584, 3716
Zero-point energy: 210.4 kJ/mol
Entropy at 298.15 K (vibrations below 60 cm^-1 counted as 60): 377.6 J/(mol K)
Rotational constants (GHz): 2.197, 1.375, 0.850